# Conformers of C=CC[P@H]C[Si](C)(C)C (calculated, gas phase, atoms numbered as in the SMILES, hydrogens last, ±0.004 eV)

{"conformer": "1", "shape": "C1-C2-C3-P4 -106°; C2-C3-P4-C5 56°; C3-P4-C5-Si6 -163°; P4-C5-Si6-C7 60°", "relative_energy_ev": 0.000}
{"conformer": "2", "shape": "C1-C2-C3-P4 -109°; C2-C3-P4-C5 53°; C3-P4-C5-Si6 90°; P4-C5-Si6-C7 -53°", "relative_energy_ev": 0.022}
{"conformer": "3", "shape": "C1-C2-C3-P4 -113°; C2-C3-P4-C5 173°; C3-P4-C5-Si6 -169°; P4-C5-Si6-C7 179°", "relative_energy_ev": 0.052}
{"conformer": "4", "shape": "C1-C2-C3-P4 113°; C2-C3-P4-C5 57°; C3-P4-C5-Si6 -173°; P4-C5-Si6-C7 59°", "relative_energy_ev": 0.053}
{"conformer": "5", "shape": "C1-C2-C3-P4 -113°; C2-C3-P4-C5 169°; C3-P4-C5-Si6 -90°; P4-C5-Si6-C7 57°", "relative_energy_ev": 0.083}